# Tautomers, calculated (gas phase, 298.15 K, from a machine-learned potential, ±0.02 eV)

{"tautomer_a": "C=C(O)Oc1cccnc1C=O", "tautomer_b": "CC(=O)Oc1cccnc1C=O", "delta_h_a_to_b_ev": -1.089, "delta_g_a_to_b_ev": -1.126, "b_at_equilibrium": ">99"}
{"tautomer_a": "OCC=C(O)Nc1cccc(Cl)c1", "tautomer_b": "O=C(CCO)Nc1cccc(Cl)c1", "delta_h_a_to_b_ev": -0.950, "delta_g_a_to_b_ev": -0.952, "b_at_equilibrium": ">99"}
{"tautomer_a": "OCCC(O)=Nc1cccc(Cl)c1", "tautomer_b": "O=C(CCO)Nc1cccc(Cl)c1", "delta_h_a_to_b_ev": -0.451, "delta_g_a_to_b_ev": -0.458, "b_at_equilibrium": ">99"}
{"tautomer_a": "OCCOc1nnc[nH]1", "tautomer_b": "OCCOc1ncn[nH]1", "delta_h_a_to_b_ev": -0.258, "delta_g_a_to_b_ev": -0.261, "b_at_equilibrium": ">99"}
{"tautomer_a": "OCCOc1nc[nH]n1", "tautomer_b": "OCCOc1ncn[nH]1", "delta_h_a_to_b_ev": -0.080, "delta_g_a_to_b_ev": -0.063, "b_at_equilibrium": 92}
{"tautomer_a": "CC(=O)NCN(C)C(O)=CC(F)(F)F", "tautomer_b": "CC(=O)NCN(C)C(=O)CC(F)(F)F", "delta_h_a_to_b_ev": -0.843, "delta_g_a_to_b_ev": -0.852, "b_at_equilibrium": ">99"}
{"tautomer_a": "C=C(O)NCN(C)C(=O)CC(F)(F)F", "tautomer_b": "CC(=O)NCN(C)C(=O)CC(F)(F)F", "delta_h_a_to_b_ev": -1.139, "delta_g_a_to_b_ev": -1.212, "b_at_equilibrium": ">99"}
{"tautomer_a": "C=C(O)NCN(C)C(O)=CC(F)(F)F", "tautomer_b": "CC(=O)NCN(C)C(=O)CC(F)(F)F", "delta_h_a_to_b_ev": -2.036, "delta_g_a_to_b_ev": -2.058, "b_at_equilibrium": ">99"}
{"tautomer_a": "CC(O)=NCN(C)C(=O)CC(F)(F)F", "tautomer_b": "CC(=O)NCN(C)C(=O)CC(F)(F)F", "delta_h_a_to_b_ev": -0.484, "delta_g_a_to_b_ev": -0.546, "b_at_equilibrium": ">99"}
{"tautomer_a": "N#Cc1cccc(C=CC=CO)c1", "tautomer_b": "N#Cc1cccc(C=CCC=O)c1", "delta_h_a_to_b_ev": -0.119, "delta_g_a_to_b_ev": -0.128, "b_at_equilibrium": ">99"}
{"tautomer_a": "C=C(O)CC=CCC", "tautomer_b": "CCCC=CC(C)=O", "delta_h_a_to_b_ev": -0.574, "delta_g_a_to_b_ev": -0.600, "b_at_equilibrium": ">99"}
{"tautomer_a": "CCC=CCC(C)=O", "tautomer_b": "CCCC=CC(C)=O", "delta_h_a_to_b_ev": -0.089, "delta_g_a_to_b_ev": -0.081, "b_at_equilibrium": 96}
{"tautomer_a": "C=C(O)C=CCCC", "tautomer_b": "CCCC=CC(C)=O", "delta_h_a_to_b_ev": -0.458, "delta_g_a_to_b_ev": -0.481, "b_at_equilibrium": ">99"}
{"tautomer_a": "CCC=CC=C(C)O", "tautomer_b": "CCCC=CC(C)=O", "delta_h_a_to_b_ev": -0.335, "delta_g_a_to_b_ev": -0.344, "b_at_equilibrium": ">99"}
{"tautomer_a": "OC(O)=CC1=CCC1", "tautomer_b": "O=C(O)CC1=CCC1", "delta_h_a_to_b_ev": -0.835, "delta_g_a_to_b_ev": -0.844, "b_at_equilibrium": ">99"}
{"tautomer_a": "COC(O)(C=[N+]([O-])O)OC(F)(F)F", "tautomer_b": "COC(O)(C[N+](=O)[O-])OC(F)(F)F", "delta_h_a_to_b_ev": -0.549, "delta_g_a_to_b_ev": -0.553, "b_at_equilibrium": ">99"}